# Electron affinities of radicals, calculated (gas phase, 298.15 K, machine-learned potential, ±3 kJ/mol)

radical	anion	electron affinity (kJ/mol)
[CH2]S(=O)(=O)c1ccc2ccc(CC)nc2c1	[CH2-]S(=O)(=O)c1ccc2ccc(CC)nc2c1	239.9
CN(C)c1ccc2ccc(C([NH])=O)cc2n1	CN(C)c1ccc2ccc(C([NH-])=O)cc2n1	294.2